**Reaction enthalpies from bond strengths, calculated (isolated molecules, 298.15 K, bond dissociation enthalpies in kcal/mol, from a machine-learned potential, ±0.5 kcal/mol)**

C=CCC(N)C(F)F + water, O -> C=CCC(N)O + FCF; broken C-C in C=CCC(N)C(F)F 89.2, O-H in water, O 118.6; formed C-O in C=CCC(N)O 94.4, C-H in FCF 101.6; ΔH 207.8 - 196.0 = 11.8 kcal/mol

C=CCC(N)CBr + hydrogen bromide, Br -> C=CCBr + NCCBr; broken C-C in C=CCC(N)CBr 63.6, Br-H in hydrogen bromide, Br 87.2; formed C-Br in C=CCBr 56.1, C-H in NCCBr 86.6; ΔH 150.8 - 142.7 = 8.1 kcal/mol